**Calculated enthalpies of isomers (gas phase, 298.15 K)**

**C12H11F3O2S (±1.2 kJ/mol)**

isomer	relative enthalpy (kJ/mol)
CSCOC(=O)/C=C/c1ccc(C(F)(F)F)cc1	0
CSCOC(=O)/C=C\c1ccc(C(F)(F)F)cc1	12

**C6H10BrF (±0.8 kJ/mol)**

isomer	relative enthalpy (kJ/mol)
F[C@H]1CCCC[C@@H]1Br	0
F[C@H]1CCCC[C@H]1Br	3

**C7H11F2NO3 (±2 kJ/mol)**

isomer	relative enthalpy (kJ/mol)
COC(=O)[C@H]1COCN[C@@H]1C(F)F	0
C[C@]1(/C=N/O)CCO[C@@H](C(F)F)O1	183

**C13H15NO2 (±1.1 kJ/mol)**

isomer	relative enthalpy (kJ/mol)
C#C[C@](O)(c1ccccc1)[C@@H]1CCOCN1	0
C#C[C@](O)(c1ccccc1)[C@H]1CCOCN1	8

**C12H17BrN2OS (±1.1 kJ/mol)**

isomer	relative enthalpy (kJ/mol)
CC[C@]12CC[C@@]1([C@H](O)c1cnns1)CC[C@H]2Br	0
CC[C@]12CC[C@]1([C@H](O)c1cnns1)CC[C@H]2Br	138
CC[C@]12CC[C@]1([C@@H](O)c1cnns1)CC[C@H]2Br	145
CC[C@]12CC[C@]1([C@@H](O)c1cnns1)CC[C@@H]2Br	147

**C9H18N2O (±0.9 kJ/mol)**

isomer	relative enthalpy (kJ/mol)
NC[C@H]1CC[C@@H]2CNCO[C@H]2C1	0
NC[C@H]1CC[C@@H]2CNCO[C@@H]2C1	3
NC[C@H]1CC[C@H]2CNCO[C@@H]2C1	8
NC[C@H]1CC[C@H]2CNCO[C@H]2C1	28

**C6H10BrO2P (±1.9 kJ/mol)**

isomer	relative enthalpy (kJ/mol)
CP(C)[C@H](O)/C=C/C(=O)Br	0
CP(C)C(=O)/C=C\[C@H](O)Br	19

**C7H9NO2 (±0.8 kJ/mol)**

isomer	relative enthalpy (kJ/mol)
C=CO[C@H](C#N)/C=C/CO	0
C=CO[C@H](C#N)/C=C\CO	2